**Calculated proton affinities (gas phase, 298.15 K, ±0.6 kcal/mol)**

COc1ccc(OC(=O)CC(=O)O)cc1:

{"ion_formed": "COc1ccc(OC(=[OH+])CC(=O)O)cc1", "atom": "O", "proton_affinity_kcal_per_mol": 208.2}
{"ion_formed": "C[OH+]c1ccc(OC(=O)CC(=O)O)cc1", "atom": "O", "proton_affinity_kcal_per_mol": 188.7}

CC(O)(C#N)c1ccc(C#N)cc1:

{"ion_formed": "CC(O)(C#N)c1ccc(C#[NH+])cc1", "atom": "N", "proton_affinity_kcal_per_mol": 192.2}
{"ion_formed": "CC(O)(C#[NH+])c1ccc(C#N)cc1", "atom": "N", "proton_affinity_kcal_per_mol": 184.2}
{"ion_formed": "CC([OH2+])(C#N)c1ccc(C#N)cc1", "atom": "O", "proton_affinity_kcal_per_mol": 173.0}